Distorted molecules: computed positions (Å), relaxed positions (Å), forces (kcal/mol/Å, ±0.2) and work on the way back, half of force times distance (kcal/mol); atoms in the order of the SMILES, hydrogens last

C[C@@H]1C[C@H]1/C=C/F

Positions:
C1 -2.039 -1.043 0.739
C2 -0.968 -0.271 -0.033
C3 0.256 -0.997 -0.690
C4 0.386 0.021 0.496
C5 1.064 1.340 0.281
C6 2.021 1.536 -0.659
F7 2.538 2.729 -0.754
H8 -2.476 -0.343 1.318
H9 -2.698 -1.520 0.050
H10 -1.522 -1.761 1.214
H11 -1.331 0.530 -0.624
H12 0.330 -2.055 -0.484
H13 0.631 -0.690 -1.652
H14 0.606 -0.425 1.443
H15 0.762 2.077 0.973
H16 2.355 0.862 -1.415

Relaxed positions:
C1 -1.977 -1.023 0.656
C2 -0.945 -0.258 -0.126
C3 0.259 -0.971 -0.674
C4 0.414 -0.008 0.474
C5 1.075 1.304 0.298
C6 1.977 1.544 -0.641
F7 2.537 2.760 -0.781
H8 -2.515 -0.373 1.344
H9 -2.704 -1.493 -0.005
H10 -1.501 -1.811 1.242
H11 -1.322 0.547 -0.743
H12 0.355 -2.024 -0.455
H13 0.626 -0.674 -1.644
H14 0.563 -0.461 1.446
H15 0.807 2.110 0.970
H16 2.350 0.834 -1.363

Forces:
C1 40.9 23.8 -90.1
C2 12.6 -16.8 -25.8
C3 -22.8 26.5 37.4
C4 16.0 -19.0 -23.6
C5 14.8 -44.3 -32.8
C6 -55.7 -13.2 41.8
F7 25.6 37.5 -9.3
H8 -42.5 39.0 52.4
H9 -16.1 -2.5 -8.6
H10 30.8 -58.6 53.7
H11 -10.8 14.1 -14.0
H12 3.4 1.9 3.8
H13 -4.9 2.9 -1.7
H14 3.6 -5.9 11.1
H15 2.0 25.5 9.0
H16 3.1 -11.0 -3.4

Work:
C1 5.2
C2 1.2
C3 0.6
C4 0.8
C5 0.6
C6 1.5
F7 0.7
H8 0.9
H9 0.3
H10 2.5
H11 0.9
H12 0.1
H13 0.0
H14 0.0
H15 0.5
H16 0.1

Sum of the work: 16.0 kcal/mol. Energy above the relaxed shape: 16.1 kcal/mol

C[Si](C)(C)C1COOC1

Positions:
C1 1.351 1.472 0.163
Si2 0.534 -0.148 0.543
C3 1.737 -1.599 0.195
C4 0.058 -0.198 2.367
C5 -1.006 -0.388 -0.476
C6 -1.940 0.844 -0.414
O7 -1.889 1.419 -1.720
O8 -1.822 0.304 -2.616
C9 -0.720 -0.391 -2.008
H10 0.665 2.300 0.280
H11 1.724 1.493 -0.858
H12 2.270 1.652 0.807
H13 2.026 -1.593 -0.846
H14 1.269 -2.537 0.380
H15 2.640 -1.525 0.747
H16 0.954 -0.091 3.020
H17 -0.417 -1.154 2.613
H18 -0.617 0.603 2.621
H19 -1.479 -1.294 -0.160
H20 -3.007 0.477 -0.216
H21 -1.701 1.609 0.309
H22 0.221 0.083 -2.277
H23 -0.744 -1.394 -2.396

Relaxed positions:
C1 1.368 1.467 0.163
Si2 0.559 -0.168 0.561
C3 1.725 -1.576 0.182
C4 0.059 -0.212 2.361
C5 -0.988 -0.361 -0.496
C6 -1.973 0.824 -0.420
O7 -1.926 1.442 -1.701
O8 -1.806 0.301 -2.596
C9 -0.718 -0.398 -2.006
H10 0.686 2.302 0.322
H11 1.704 1.510 -0.873
H12 2.240 1.626 0.801
H13 2.024 -1.571 -0.868
H14 1.262 -2.541 0.394
H15 2.633 -1.506 0.783
H16 0.928 -0.101 3.010
H17 -0.424 -1.157 2.612
H18 -0.637 0.593 2.601
H19 -1.514 -1.273 -0.204
H20 -2.988 0.487 -0.202
H21 -1.690 1.609 0.282
H22 0.217 0.099 -2.279
H23 -0.738 -1.402 -2.425

Forces:
C1 29.7 2.4 10.1
Si2 21.5 -21.2 17.5
C3 -22.0 30.8 -13.0
C4 17.9 -7.7 1.1
C5 17.3 31.3 -22.0
C6 -48.5 -38.1 -7.0
O7 -4.4 25.5 10.8
O8 17.5 -11.6 16.2
C9 -12.8 -12.8 6.3
H10 -1.7 6.7 2.1
H11 -1.3 0.8 -4.9
H12 -27.4 -5.3 -12.3
H13 1.0 0.6 -10.6
H14 -8.6 -18.8 7.0
H15 17.8 1.4 16.8
H16 -12.2 -1.9 -10.7
H17 0.7 4.0 0.1
H18 -7.5 6.4 3.1
H19 -13.1 -10.4 0.6
H20 29.3 13.9 -3.6
H21 5.6 7.7 -0.9
H22 0.1 5.1 -0.1
H23 0.9 -8.6 -6.4

Work:
C1 0.2
Si2 0.6
C3 0.6
C4 0.1
C5 0.8
C6 1.2
O7 0.5
O8 0.3
C9 0.0
H10 0.0
H11 0.1
H12 0.5
H13 0.1
H14 0.1
H15 0.3
H16 0.2
H17 0.0
H18 0.0
H19 0.1
H20 0.3
H21 0.0
H22 0.0
H23 0.1

Sum of the work: 6.3 kcal/mol. Energy above the relaxed shape: 6.4 kcal/mol

CC(=O)C[C@@H]1C(=O)N[C@@H]1c1ccc(C)cc1

Positions:
C1 1.398 1.786 1.616
C2 1.965 0.427 1.232
O3 2.078 -0.351 1.985
C4 2.263 0.231 -0.245
C5 2.185 -1.169 -0.739
C6 2.330 -1.656 -2.187
O7 3.086 -1.492 -3.067
N8 0.999 -2.061 -2.098
C9 0.784 -1.915 -0.675
C10 -0.353 -1.015 -0.438
C11 -1.023 -0.249 -1.473
C12 -1.941 0.682 -0.881
C13 -2.493 0.665 0.511
C14 -3.542 1.531 0.725
C15 -1.904 -0.296 1.361
C16 -0.874 -1.075 0.967
H17 0.500 2.017 1.190
H18 1.996 2.569 1.089
H19 1.491 1.918 2.623
H20 3.235 0.646 -0.433
H21 1.553 0.881 -0.780
H22 2.928 -1.806 0.018
H23 0.512 -2.533 -2.862
H24 0.734 -2.728 -0.169
H25 -0.679 -0.164 -2.402
H26 -2.572 1.451 -1.664
H27 -3.664 2.461 0.065
H28 -4.576 0.934 0.796
H29 -3.717 1.905 1.903
H30 -2.211 -0.216 2.369
H31 -0.328 -1.613 1.808

Relaxed positions:
C1 1.539 1.849 1.585
C2 1.999 0.474 1.191
O3 2.154 -0.416 2.000
C4 2.249 0.250 -0.288
C5 2.182 -1.209 -0.663
C6 2.269 -1.524 -2.163
O7 3.090 -1.369 -3.027
N8 1.013 -2.071 -2.158
C9 0.763 -1.878 -0.729
C10 -0.417 -1.021 -0.371
C11 -1.013 -0.161 -1.290
C12 -2.061 0.671 -0.905
C13 -2.539 0.666 0.403
C14 -3.688 1.540 0.815
C15 -1.937 -0.198 1.319
C16 -0.895 -1.033 0.939
H17 0.512 1.978 1.235
H18 2.147 2.614 1.101
H19 1.572 1.963 2.664
H20 3.246 0.641 -0.517
H21 1.543 0.847 -0.868
H22 2.885 -1.794 -0.074
H23 0.516 -2.590 -2.863
H24 0.730 -2.813 -0.171
H25 -0.653 -0.139 -2.310
H26 -2.510 1.333 -1.633
H27 -3.774 2.412 0.168
H28 -4.630 0.992 0.759
H29 -3.570 1.884 1.841
H30 -2.288 -0.217 2.343
H31 -0.432 -1.684 1.670

Forces:
C1 79.0 13.9 -64.0
C2 -56.0 221.3 -206.5
O3 44.2 -243.3 226.1
C4 -18.8 25.8 -26.7
C5 63.6 -75.5 100.1
C6 -78.1 38.9 58.2
O7 39.1 -6.8 -41.7
N8 22.3 -38.3 -63.4
C9 20.6 148.3 -109.8
C10 -56.1 -8.1 45.5
C11 -21.6 13.5 184.2
C12 -68.3 25.5 -30.1
C13 119.0 -65.9 -111.2
C14 -154.6 73.4 101.5
C15 -31.6 54.0 -10.2
C16 54.3 -10.8 -42.1
H17 -68.0 -2.3 -15.7
H18 3.6 -9.6 12.9
H19 -4.3 8.3 59.8
H20 14.8 5.2 -3.9
H21 4.9 -3.3 -0.7
H22 -35.3 32.9 -44.4
H23 -3.9 -2.0 16.7
H24 -0.6 -120.8 76.7
H25 26.5 2.6 -83.3
H26 46.0 -48.8 52.0
H27 7.0 -38.8 20.7
H28 42.3 26.0 -23.1
H29 28.2 -12.4 -63.4
H30 -5.4 -10.9 24.6
H31 -12.8 8.1 -38.8

Work:
C1 7.0
C2 8.5
O3 11.3
C4 1.0
C5 5.2
C6 5.6
O7 -1.2
N8 2.2
C9 5.5
C10 3.3
C11 17.3
C12 4.3
C13 3.2
C14 16.2
C15 3.4
C16 -0.2
H17 -0.7
H18 0.1
H19 1.2
H20 0.2
H21 0.1
H22 3.0
H23 0.0
H24 5.1
H25 -3.5
H26 5.1
H27 1.6
H28 0.0
H29 4.2
H30 -0.1
H31 3.1

Sum of the work: 112.2 kcal/mol. Energy above the relaxed shape: 111.9 kcal/mol

O=NOCS

Positions:
O1 1.736 0.681 1.928
N2 1.512 0.540 0.901
O3 0.158 0.649 0.754
C4 -0.372 0.200 -0.550
S5 -0.566 -1.503 -0.794
H6 0.623 0.404 -1.283
H7 -1.013 0.884 -0.851
H8 -1.822 -1.643 -0.130

Relaxed positions:
O1 1.834 0.720 1.941
N2 1.500 0.430 0.861
O3 0.084 0.612 0.702
C4 -0.290 0.182 -0.599
S5 -0.678 -1.575 -0.705
H6 0.528 0.354 -1.296
H7 -1.148 0.782 -0.881
H8 -1.826 -1.505 -0.023

Forces:
O1 106.6 45.3 325.7
N2 -32.3 -49.5 -299.6
O3 -105.2 -11.7 -41.3
C4 188.0 -14.0 -0.2
S5 -54.2 -20.3 23.9
H6 -57.3 -10.9 36.2
H7 -82.6 59.8 -25.5
H8 36.9 1.3 -19.1

Work:
O1 8.2
N2 8.9
O3 5.2
C4 7.8
S5 4.8
H6 2.8
H7 2.9
H8 -1.0

Sum of the work: 39.6 kcal/mol. Energy above the relaxed shape: 40.4 kcal/mol

COC[C@@H]1C=CCC[C@H]1[C@@H]1CO1

Positions:
C1 2.295 -1.333 2.900
O2 1.037 -0.920 2.424
C3 1.106 -0.511 1.074
C4 -0.328 -0.005 0.709
C5 -1.226 -1.270 0.689
C6 -2.120 -1.562 -0.258
C7 -2.330 -0.714 -1.478
C8 -1.680 0.653 -1.319
C9 -0.256 0.520 -0.778
C10 0.427 1.857 -0.792
C11 1.105 2.351 -1.987
O12 1.857 1.869 -0.868
H13 2.668 -2.193 2.336
H14 3.029 -0.524 2.829
H15 2.172 -1.615 3.942
H16 1.809 0.320 0.966
H17 1.468 -1.339 0.448
H18 -0.628 0.668 1.333
H19 -1.132 -1.907 1.559
H20 -2.731 -2.449 -0.153
H21 -3.399 -0.602 -1.671
H22 -1.917 -1.223 -2.354
H23 -1.668 1.185 -2.272
H24 -2.267 1.255 -0.619
H25 0.309 -0.145 -1.442
H26 0.027 2.596 -0.101
H27 1.144 1.716 -2.864
H28 1.187 3.415 -2.166

Relaxed positions:
C1 2.295 -1.333 2.900
O2 1.037 -0.920 2.424
C3 1.106 -0.511 1.074
C4 -0.287 -0.097 0.624
C5 -1.226 -1.270 0.689
C6 -2.120 -1.562 -0.258
C7 -2.330 -0.714 -1.478
C8 -1.680 0.653 -1.319
C9 -0.256 0.520 -0.778
C10 0.427 1.857 -0.792
C11 1.105 2.351 -1.987
O12 1.857 1.869 -0.868
H13 2.668 -2.193 2.336
H14 3.029 -0.524 2.829
H15 2.172 -1.615 3.942
H16 1.809 0.320 0.966
H17 1.468 -1.339 0.448
H18 -0.628 0.668 1.333
H19 -1.132 -1.907 1.559
H20 -2.731 -2.449 -0.153
H21 -3.399 -0.602 -1.671
H22 -1.917 -1.223 -2.354
H23 -1.668 1.185 -2.272
H24 -2.267 1.255 -0.619
H25 0.309 -0.145 -1.442
H26 0.027 2.596 -0.101
H27 1.144 1.716 -2.864
H28 1.187 3.415 -2.166

Forces:
C1 -0.2 0.3 1.5
O2 4.7 -2.0 2.2
C3 -19.6 20.2 11.9
C4 65.6 -152.8 -140.6
C5 0.3 24.1 16.2
C6 3.2 2.7 -1.0
C7 -1.5 1.6 1.2
C8 0.7 0.3 -0.8
C9 -8.7 13.6 24.0
C10 -1.2 1.5 -4.0
C11 0.8 1.0 -0.8
O12 0.3 -0.2 0.2
H13 0.3 -0.5 -0.4
H14 -0.1 -0.1 -0.1
H15 0.4 -0.3 0.1
H16 3.3 -0.6 1.0
H17 -8.6 2.3 -2.7
H18 -41.4 95.4 87.2
H19 -0.1 -1.1 -0.8
H20 2.4 -2.1 -1.2
H21 -0.2 0.0 -0.3
H22 0.1 -0.3 0.1
H23 -0.6 0.1 -0.9
H24 -0.2 0.2 -0.4
H25 -0.1 -3.3 8.8
H26 0.2 -0.1 -0.5
H27 -0.1 0.1 0.1
H28 0.2 0.1 -0.1

Work:
C1 0.0
O2 0.0
C3 0.0
C4 14.3
C5 0.0
C6 0.0
C7 0.0
C8 0.0
C9 0.0
C10 0.0
C11 0.0
O12 0.0
H13 0.0
H14 0.0
H15 0.0
H16 0.0
H17 0.0
H18 0.0
H19 0.0
H20 0.0
H21 0.0
H22 0.0
H23 0.0
H24 0.0
H25 0.0
H26 0.0
H27 0.0
H28 0.0

Sum of the work: 14.3 kcal/mol. Energy above the relaxed shape: 13.1 kcal/mol